**Calculated isomers (gas phase, 298.15 K, machine-learned potential, ±0.01 eV)**

C7H12O2:

isomer	relative enthalpy (eV)
C[C@H]1C[C@H](O)CCC1=O	0.000
C[C@H]1C[C@@H](O)CCC1=O	0.022

C14H12O3:

isomer	relative enthalpy (eV)
O=C[C@H](/C=C\Oc1ccccc1)c1ccco1	0.000
O=C[C@H](/C=C/Oc1ccccc1)c1ccco1	0.049

C10H12O3:

isomer	relative enthalpy (eV)
C#CC/C=C/CO[C@H](C=C)C(=O)O	0.000
C#CC/C=C\CO[C@H](C=C)C(=O)O	0.060